Electron affinities of radicals (computed, isolated molecules, 298.15 K, from a machine-learned potential, ±1.9 kJ/mol)

radical	anion	electron affinity (kJ/mol)
O=C[C]1CCC(O)C1	O=C[C-]1CCC(O)C1	167.2
[O]C1CCC(C=O)C1	O=CC1CCC([O-])C1	224.8